Vibrations, computed (gas phase, harmonic)

C[C@@H]1C(=O)OC[C@@H]1[C@@H]1CO1, C7H10O3

Harmonic vibrations (cm^-1): 69, 78, 154, 183, 209, 252, 263, 329, 407, 478, 546, 612, 730, 737, 786, 839, 867, 927, 939, 984, 1012, 1037, 1073, 1091, 1110, 1146, 1161, 1179, 1187, 1218, 1243, 1269, 1292, 1301, 1338, 1360, 1402, 1421, 1472, 1502, 1507, 1530, 1538, 1849, 3029, 3051, 3062, 3091, 3112, 3118, 3127, 3139, 3140, 3208
Zero-point energy: 434.9 kJ/mol
Entropy at 298.15 K (vibrations below 60 cm^-1 counted as 60): 396.9 J/(mol K)
Rotational constants (GHz): 2.323, 1.050, 0.837

C[C@@H]1C(=O)OC[C@@H]1[C@H]1CO1, C7H10O3

Harmonic vibrations (cm^-1): 71, 94, 169, 196, 236, 256, 285, 345, 462, 469, 548, 616, 723, 765, 773, 821, 873, 916, 921, 983, 1026, 1044, 1067, 1100, 1114, 1134, 1161, 1174, 1186, 1208, 1241, 1263, 1303, 1315, 1360, 1392, 1399, 1420, 1449, 1502, 1511, 1536, 1543, 1848, 3029, 3050, 3066, 3080, 3119, 3127, 3137, 3141, 3145, 3215
Zero-point energy: 436.2 kJ/mol
Entropy at 298.15 K (vibrations below 60 cm^-1 counted as 60): 390.5 J/(mol K)
Rotational constants (GHz): 2.127, 1.153, 0.989

C[C@@H]1C(=O)OC[C@H]1[C@@H]1CO1, C7H10O3

Harmonic vibrations (cm^-1): 74, 96, 164, 175, 199, 227, 268, 348, 404, 525, 555, 613, 661, 716, 801, 828, 870, 905, 970, 987, 1042, 1054, 1083, 1099, 1123, 1137, 1169, 1181, 1183, 1214, 1252, 1271, 1296, 1318, 1352, 1382, 1419, 1430, 1448, 1502, 1506, 1531, 1538, 1848, 3031, 3044, 3047, 3065, 3119, 3121, 3123, 3135, 3139, 3215
Zero-point energy: 435.5 kJ/mol
Entropy at 298.15 K (vibrations below 60 cm^-1 counted as 60): 394.8 J/(mol K)
Rotational constants (GHz): 2.414, 1.032, 0.823